**Computed reaction enthalpies from bond strengths (isolated molecules, 298.15 K, bond dissociation enthalpies in kJ/mol, from a machine-learned potential, ±1.8 kJ/mol)**

CCC=CF + hydrogen peroxide (OO) → CCC(O)=CF + water (O); broken C-H in CCC=CF 466.7, O-O in hydrogen peroxide (OO) 209.5; formed C-O in CCC(O)=CF 464.9, H-O in water (O) 496.4; ΔH 676.2 - 961.3 = -285.1 kJ/mol

COC(=O)CC(=O)SC + chlorine (ClCl) → CSC(=O)Cl + COC(=O)CCl; broken C-C in COC(=O)CC(=O)SC 319.5, Cl-Cl in chlorine (ClCl) 242.0; formed C-Cl in CSC(=O)Cl 330.6, C-Cl in COC(=O)CCl 318.9; ΔH 561.5 - 649.5 = -88.0 kJ/mol

O=C(O)C=CCl + hydrogen bromide (Br) → ClC=CBr + formic acid (O=CO); broken C-C in O=C(O)C=CCl 438.5, Br-H in hydrogen bromide (Br) 364.7; formed C-Br in ClC=CBr 333.5, C-H in formic acid (O=CO) 411.6; ΔH 803.2 - 745.1 = 58.1 kJ/mol